**Calculated binding of pairs of molecules (gas phase, best geometry found, against the relaxed molecules far apart, from a machine-learned potential, ±0.4 kJ/mol)**

{"pair": "CC(=O)OC=N with Fc1ccccc1", "binding_energy_kj_per_mol": 19, "closest_contact": "H···F 2.66 Å"}
{"pair": "CC[C@@H](C)CO with c1cc[nH]c1", "binding_energy_kj_per_mol": 21, "closest_contact": "H···C 2.42 Å"}
{"pair": "N#CCC(=N)N with Clc1ccccc1", "binding_energy_kj_per_mol": 23, "closest_contact": "H···C 2.71 Å"}
{"pair": "C[NH3+] with CC=O", "binding_energy_kj_per_mol": 93, "closest_contact": "H···O 1.67 Å"}

23
CC(=O)OC=N and Fc1ccccc1, binding energy 19 kJ/mol
C 0.25 -2.70 2.14
C -0.38 -1.37 1.87
O -1.54 -1.17 1.66
O 0.57 -0.39 1.90
C 0.17 0.89 1.60
N 1.02 1.81 1.70
H 0.83 -2.65 3.06
H 0.94 -2.93 1.33
H -0.52 -3.46 2.21
H -0.87 0.96 1.29
H 0.59 2.69 1.43
F 0.40 -1.87 -1.05
C 0.16 -0.58 -1.38
C 1.23 0.26 -1.62
C 0.96 1.58 -1.94
C -0.35 2.04 -2.01
C -1.40 1.17 -1.77
C -1.16 -0.16 -1.45
H 2.24 -0.12 -1.53
H 1.79 2.26 -2.12
H -0.55 3.07 -2.26
H -2.42 1.52 -1.83
H -1.96 -0.86 -1.23

23
N#CCC(=N)N and Clc1ccccc1, binding energy 23 kJ/mol
N 1.93 2.76 -0.98
C 1.51 2.12 -0.11
C 1.01 1.25 0.95
C 1.71 -0.09 1.04
N 1.50 -0.77 2.10
N 2.42 -0.47 -0.07
H -0.05 1.07 0.77
H 1.10 1.75 1.91
H 1.97 -1.67 2.06
H 2.73 0.23 -0.72
H 2.97 -1.31 -0.01
Cl 0.01 -3.01 -0.32
C -0.88 -1.53 -0.47
C -0.68 -0.72 -1.57
C -1.40 0.47 -1.69
C -2.32 0.82 -0.71
C -2.51 -0.00 0.40
C -1.79 -1.19 0.53
H 0.04 -1.01 -2.32
H -1.24 1.11 -2.54
H -2.88 1.74 -0.80
H -3.22 0.27 1.16
H -1.92 -1.83 1.39